# Isomers (computed, gas phase, 298.15 K)

## C8H8O4S (±0.6 kcal/mol)

isomer	enthalpy above the lowest of these (kcal/mol)
O=C(O)CC(=O)SCc1ccco1	13.5
CC(=O)OOC(=O)Cc1cccs1	60.0
O=C(O)CC(=O)OCc1cccs1	0.0

## C6H7NOS (±0.4 kcal/mol)

isomer	enthalpy above the lowest of these (kcal/mol)
C[C@H](N=O)c1cccs1	65.5
C/[N+]([O-])=C/c1cccs1	56.6
NC(=S)Cc1ccco1	21.7
N=C(O)Cc1cccs1	11.3
O=NCCc1cccs1	67.5
C#C[C@H](C#N)C[S@@](C)=O	79.1
C#CC/C=N/C(=O)CS	63.0
NC(=O)Cc1cccs1	0.0
C=CCOC(=S)CC#N	44.2
SC/N=C/c1ccco1	40.1
S/C=N\Cc1ccco1	40.0
N#CCC(=O)/C=C/CS	32.7

## C6H6ClNO2S (±0.2 kcal/mol)

isomer	enthalpy above the lowest of these (kcal/mol)
COc1sc(Cl)cc1/C=N\O	1.0
COc1sc(Cl)cc1/C=N/O	0.0

## C18H29NSSi (±0.9 kcal/mol)

isomer	enthalpy above the lowest of these (kcal/mol)
CC[C@H]1CCCC[C@](C#Cc2ccns2)([Si](C)(C)C)CC1	46.7
C[Si](C)(C)c1ccc2c(c1)CC[C@H](CN[C@@H]1CCSC1)C2	0.0

## C5H2F3NO2S (±0.5 kcal/mol)

isomer	enthalpy above the lowest of these (kcal/mol)
O=C(O)c1nc(C(F)(F)F)cs1	0.0
O=[N+]([O-])c1ccc(C(F)(F)F)s1	80.8
O=C(O)c1csc(C(F)(F)F)n1	2.6
O=[N+]([O-])c1cscc1C(F)(F)F	80.2

## C11H8N2O (±0.2 kcal/mol)

isomer	enthalpy above the lowest of these (kcal/mol)
N#CCO/C=C\c1ccc(C#N)cc1	0.6
N#CCO/C=C/c1ccc(C#N)cc1	0.0